Geometry (calculated, isolated molecules, Å, at the energy minimum):

**O=C(O)[C@H]1CCC[C@@H]2NCCC[C@@H]2S1, C10H17NO2S**

31
O=C(O)[C@H]1CCC[C@@H]2NCCC[C@@H]2S1 C10H17NO2S
H 2.4063 0.9835 2.2639
H -0.6818 -3.5959 0.0596
H 0.5879 -3.7213 -1.1474
C 1.7420 0.7391 1.4340
H 1.5107 2.5231 -1.0052
H -2.4549 -1.6258 -0.2148
H 1.5613 2.8939 1.3153
H -1.6357 -2.9780 -2.1008
C -1.7462 -1.1743 -0.9151
C 0.6565 2.1419 -0.4471
C -0.5141 3.0664 -0.6714
H 0.0514 2.0643 1.5971
H 2.3830 0.4008 0.6174
N 0.7806 -2.1412 0.1930
H -1.3987 0.5059 0.4028
H 0.1347 0.0538 2.6506
H -1.1810 4.3162 -1.8842
O -0.3668 3.8062 -1.7860
H -0.3388 -1.8366 -2.4069
C 0.9857 2.0084 1.0377
H 1.4524 -1.6695 -0.4046
S 0.2711 0.5867 -1.3059
O -1.4898 3.1326 0.0326
C 0.8159 -0.3804 1.9134
H -2.3195 -0.5879 -1.6326
C -0.0580 -3.0153 -0.6261
C -0.8163 -0.2611 -0.1107
C -0.9549 -2.2753 -1.6173
H 1.4046 -1.1382 2.4322
C -0.0177 -1.1304 0.8795
H -0.7699 -1.6917 1.4472

Rotational constants (GHz): 1.040, 0.474, 0.385

**N#CNS(=O)(=O)c1ccccc1, C7H6N2O2S**

18
N#CNS(=O)(=O)c1ccccc1 C7H6N2O2S
O 1.9072 -0.0362 2.0927
H -0.7667 1.3254 -2.9811
H 0.8672 -1.7853 0.5135
H -1.0406 1.5337 2.4231
C -0.9333 -0.4518 2.7700
H -0.7219 -1.1070 -3.4120
C 0.4972 -1.1205 -0.2532
H 0.0879 -2.6664 -1.6756
H 0.0033 2.2061 -0.7854
N -1.3618 -1.5042 3.0000
N -0.4038 0.7541 2.5022
C 0.0643 -1.6045 -1.4812
C 0.0029 1.1457 -0.9913
S 0.9692 0.8674 1.5336
O 1.1844 2.2691 1.4429
C -0.4206 0.6463 -2.2159
C -0.3917 -0.7241 -2.4571
C 0.4567 0.2523 -0.0253

Rotational constants (GHz): 1.335, 0.705, 0.567